Reaction enthalpies from bond strengths (computed, gas phase, 298.15 K, bond dissociation enthalpies in kcal/mol, machine-learned potential, ±0.4 kcal/mol):

C=C(C)C=CN + hydrogen bromide, Br -> bromomethane, CBr + C=CC=CN: ΔH 7.8 kcal/mol
  broken: C-C in C=C(C)C=CN 89.6, Br-H in hydrogen bromide, Br 87.2
  formed: C-Br in bromomethane, CBr 70.2, C-H in C=CC=CN 98.8

C=CBr + chloromethane, CCl -> methane, C + C=C(Cl)Br: ΔH -2.3 kcal/mol
  broken: H-C in C=CBr 108.3, C-Cl in chloromethane, CCl 83.6
  formed: H-C in methane, C 104.7, C-Cl in C=C(Cl)Br 89.5